**Bonds broken and formed, calculated (gas phase, 298.15 K, bond dissociation enthalpies in kJ/mol, ±1.9 kJ/mol)**

O=C(O)CC(=O)CO + CCl -> C + O=C(O)CC(=O)C(O)Cl
Broken: H-C in O=C(O)CC(=O)CO 334.2, C-Cl in CCl 349.7
Formed: H-C in C 438.0, C-Cl in O=C(O)CC(=O)C(O)Cl 278.7
ΔH = 683.9 - 716.7 = -32.8 kJ/mol

N#CCC(F)Cl + OO -> N#CCO + OC(F)Cl
Broken: C-C in N#CCC(F)Cl 342.4, O-O in OO 209.5
Formed: C-O in N#CCO 348.4, C-O in OC(F)Cl 436.2
ΔH = 551.9 - 784.6 = -232.7 kJ/mol

CC(=O)NC=CBr + O -> CC(=O)NC=CO + Br
Broken: C-Br in CC(=O)NC=CBr 348.8, O-H in O 496.4
Formed: C-O in CC(=O)NC=CO 469.3, Br-H in Br 364.7
ΔH = 845.2 - 834.0 = 11.2 kJ/mol